## Geometry (calculated, isolated molecules, Å, at the energy minimum)

21
C6H9NO5
C 0.830 -0.185 1.783
C -0.101 2.200 -0.068
C -1.579 -2.259 -1.663
O -0.708 2.809 -0.907
H 1.116 1.137 -1.411
C 1.009 1.220 -0.333
O 0.055 -0.735 2.518
O -0.148 -2.373 -1.685
H -2.061 -2.761 -0.832
H -2.066 -2.363 -2.623
O 1.957 0.407 2.207
H -0.597 -0.364 -2.167
H 1.976 0.305 3.167
C 0.704 -0.151 0.274
C -0.753 -1.097 -1.386
H -1.089 2.935 1.337
N -0.635 -0.585 -0.079
H 1.940 1.607 0.079
O -0.340 2.332 1.252
H 1.470 -0.852 -0.086
H -0.981 -1.227 0.622

Structure: O=C(O)C[C@H](N[C@@H]1CO1)C(=O)O

31
C14H13NO3
C 0.342 -0.500 -3.883
C -2.775 -1.244 0.616
C -1.084 -2.373 1.941
C 1.500 1.004 0.628
N -3.445 -3.018 2.178
H 4.021 2.232 0.675
C 0.106 -0.606 -2.568
H 1.041 0.230 -4.267
H -0.159 -1.136 -4.597
H 1.541 0.899 -1.991
C 3.174 2.873 0.919
H -2.049 0.278 -0.701
O 1.899 0.523 1.674
C 0.585 0.218 -0.260
H -0.842 -3.120 2.680
H -3.815 -1.127 0.354
H 1.450 4.180 -0.742
H -0.597 -1.343 -2.204
O -3.091 -3.860 2.989
C -2.403 -2.187 1.560
C -0.439 -0.633 0.389
C 0.781 0.235 -1.596
C 1.929 2.383 0.246
H 0.930 -1.709 1.643
H 3.056 2.838 2.000
C 1.172 3.154 -0.543
O -4.603 -2.817 1.841
C -0.101 -1.587 1.354
H 0.254 2.791 -0.982
C -1.782 -0.470 0.034
H 3.400 3.892 0.613

Structure: C=C/C=C(/C(=O)C(=C)C)c1ccc([N+](=O)[O-])cc1

24
C9H13NS
H 3.662 -0.071 -1.613
H 1.490 1.081 -1.782
H 0.234 -0.673 -3.042
C 1.510 0.046 -1.434
C -0.353 0.986 -0.025
H -0.988 -2.294 1.757
H 1.265 -1.914 -2.328
H 0.793 -2.185 0.056
H 2.970 -1.275 -0.528
C 1.222 -0.866 -2.626
H 3.107 0.403 -0.003
H -0.221 1.951 -0.497
H -3.982 0.726 2.233
C -1.339 0.820 0.958
C 0.441 -0.089 -0.379
S -2.316 2.224 1.365
H -2.799 1.180 3.474
C 0.209 -1.304 0.280
C -3.385 1.539 2.634
C -0.787 -1.367 1.235
H -4.029 2.358 2.949
N -1.563 -0.329 1.584
C 2.895 -0.239 -0.857
H 1.963 -0.710 -3.410

Structure: CSc1cc(C(C)C)ccn1

14
C4H6N2O2
H 0.019 -1.296 -2.273
H 0.526 2.328 0.264
O -1.127 0.804 -1.107
H 0.962 -0.464 0.869
C -0.354 -0.008 -0.628
N 1.407 -2.959 0.038
C 0.659 -2.303 -0.551
H -1.272 -1.833 -1.214
H -1.544 1.851 0.933
N 0.452 0.274 0.414
O -0.899 1.787 1.645
C 0.341 1.580 1.034
H 1.100 1.648 1.806
C -0.270 -1.408 -1.230

Structure: N#CCC(=O)NCO

32
C15H12N4O
H -0.405 -1.199 -6.357
H -0.049 -0.243 -1.296
C -1.843 -0.100 -0.400
C 0.877 0.576 3.007
C -2.244 -1.004 -5.229
C 1.729 0.106 0.469
C 1.499 1.013 5.304
C 3.232 0.722 3.647
C 2.246 0.524 2.654
C 2.865 0.961 4.947
C -0.100 0.376 2.003
H 1.223 1.202 6.332
C -2.773 -0.775 -3.978
H 4.269 0.676 3.346
H 2.068 -0.083 -0.546
C -1.891 -0.567 -2.904
N -0.488 -0.081 -0.392
N 2.654 0.287 1.373
H -3.432 -0.337 -1.579
H -0.522 0.864 4.624
C -0.858 -1.021 -5.394
H -2.901 -1.168 -6.071
H 1.005 -0.805 -4.351
N -2.429 -0.341 -1.649
C -0.074 -0.804 -4.280
N -0.569 -0.580 -3.053
O -2.569 0.070 0.562
C 0.526 0.826 4.357
H -1.151 0.409 2.240
H -3.842 -0.755 -3.814
H 3.621 1.111 5.704
C 0.328 0.138 0.721

Structure: O=C(Nc1cnc2ccccc2c1)Nc1ccccn1

32
C11H13ClFN5O
H -2.450 -1.396 3.450
N -0.122 -0.722 0.896
C -2.102 -0.541 2.883
C 1.780 0.897 -1.904
N 1.403 0.192 2.518
C 0.232 -0.231 -0.387
H -0.025 -2.453 2.062
Cl -3.062 0.857 3.509
C 0.047 0.162 2.033
C 0.909 0.627 -2.982
H 2.104 0.643 0.192
O -0.747 -0.398 3.107
H 1.463 0.833 3.300
H -0.450 2.146 2.633
H -1.402 1.565 1.268
F -1.734 -1.169 -1.242
H 0.511 1.013 -6.170
H 2.698 1.431 -2.102
C -0.409 1.573 1.710
C -0.290 -0.083 -2.758
C 0.323 0.713 -5.149
H -0.096 -2.723 0.319
H 1.658 -0.722 2.874
C -0.605 -0.498 -1.441
C 0.332 -2.097 1.099
H 0.282 2.052 1.023
N -0.843 0.029 -4.969
N -1.149 -0.371 -3.771
C 1.449 0.464 -0.649
H 1.423 -2.191 1.059
H -2.337 -0.634 1.827
N 1.209 1.033 -4.238

Structure: CN(c1ccc2ncnnc2c1F)[C@](C)(N)OCCl